Computed enthalpies of isomers (isolated molecules, 298.15 K)

**C12H14S (±2 kJ/mol)**

isomer	enthalpy above the lowest of these (kJ/mol)
S[C@@H]1CCC=C1Cc1ccccc1	0
CS/C=C\C=C\c1ccc(C)cc1	47
Cc1ccc(/C=C(\S)C2CC2)cc1	85
C#CCCSCc1ccc(C)cc1	133

**C11H22N2O2 (±1 kJ/mol)**

isomer	enthalpy above the lowest of these (kJ/mol)
CO[C@@H]1CCC[C@@H]2N[C@H](CO)NC[C@H]2C1	0
CO[C@@H]1CCC[C@@H]2N[C@H](CO)NC[C@@H]2C1	4
CO[C@@H]1CCC[C@@H]2N[C@@H](CO)NC[C@@H]2C1	11
CO[C@@H]1CCC[C@H]2N[C@@H](CO)NC[C@H]2C1	19

**C8H13F2NO2S (±1 kJ/mol)**

isomer	enthalpy above the lowest of these (kJ/mol)
CN[C@@]1(S)[C@H](C(=O)O)CC[C@H]1C(F)F	0
CN[C@]1(S)[C@@H](C(=O)O)CC[C@H]1C(F)F	6
CN[C@@]1(S)[C@@H](C(=O)O)CC[C@@H]1C(F)F	6
CN[C@@]1(S)[C@@H](C(=O)O)CC[C@H]1C(F)F	15

**C8H12OS (±0.8 kJ/mol)**

isomer	enthalpy above the lowest of these (kJ/mol)
C=C(CO/C=C\S)C1CC1	0
C=C(CO/C=C/S)C1CC1	6

**C11H22 (±0.9 kJ/mol)**

isomer	enthalpy above the lowest of these (kJ/mol)
CC(C)[C@@H]1CCC[C@@H](C)CC1	0
CC(C)[C@@H]1CCC[C@H](C)CC1	1

**C8H11Cl (±1.7 kJ/mol)**

isomer	enthalpy above the lowest of these (kJ/mol)
C#C[C@H]1CC[C@H](Cl)CC1	0
C=C(C)C=C=CCCCl	62

**C13H26BBrN2O4 (±1.3 kJ/mol)**

isomer	enthalpy above the lowest of these (kJ/mol)
OCCCOB(O)[C@@H]1CO[C@@H](CN2CCCNCC2)[C@@H]1Br	0
OCCCOB(O)[C@@H]1CO[C@@H](CN2CCCNCC2)[C@H]1Br	3
OCCCOB(O)[C@@H]1CO[C@H](CN2CCCNCC2)[C@H]1Br	7
OCCCOB(O)[C@@H]1CO[C@H](CN2CCCNCC2)[C@@H]1Br	15

**C9H12O4S2 (±3 kJ/mol)**

isomer	enthalpy above the lowest of these (kJ/mol)
O=C(O)[C@@H]1SC[C@]2(C(=O)O)CSCC[C@@H]12	0
CS(=O)(=O)Cc1cccc(S(C)(=O)=O)c1	187
CS(=O)(=O)CC(=O)C[C@@H](O)c1cccs1	194
CS(=O)(=O)C(c1ccccc1)S(C)(=O)=O	202
COc1cc(OCS)cc(S(C)(=O)=O)c1	256